Computed positions (Å), a relaxed molecule. Atoms in no particular order

atom  x (Å)   y (Å)   z (Å)
O1    1.041   0.218   -0.080
H2    0.261   -3.183  -1.196
H3    2.389   1.682   0.199
C4    -0.896  0.087   2.064
H5    1.566   -2.088  -0.675
C6    -1.282  0.414   0.697
O7    0.211   0.773   -2.500
H8    0.659   -1.747  -2.167
O9    -1.873  0.525   -1.955
C10   -0.565  -0.166  3.194
H11   -0.280  -0.399  4.189
C12   0.596   -2.154  -1.159
O13   -0.397  -1.468  -0.390
C14   1.309   1.590   0.194
C15   -0.257  -0.117  -0.301
H16   -1.383  1.492   0.581
H17   0.901   2.233   -0.584
N18   -0.678  0.470   -1.724
H19   -2.241  -0.031  0.444
H20   0.916   1.869   1.172

Bonds of each atom but hydrogen, with their lengths:
O1: C14 1.425, C15 1.359
C4: C6 1.458, C10 1.204
C6: C4 1.458, C15 1.526, H16 1.089, H19 1.087
O7: N18 1.218
O9: N18 1.218
C10: C4 1.204, H11 1.061
C12: H2 1.083, H5 1.086, H8 1.089, O13 1.431
O13: C12 1.431, C15 1.361
C14: O1 1.425, H3 1.084, H17 1.089, H20 1.090
C15: O1 1.359, C6 1.526, O13 1.361, N18 1.596
N18: O7 1.218, O9 1.218, C15 1.596

Double bond: O9=N18
Triple bond: C4#C10

SMILES: C#CCC(OC)(OC)[N+](=O)[O-]

Atoms in the order of the SMILES: C10, C4, C6, C15, O1, C14, O13, C12, N18, O9, O7